**Calculated isomers of C6H7F (isolated molecules, 298.15 K, machine-learned potential, ±0.17 kcal/mol)**

isomer: ΔH relative to the lowest isomer listed (kcal/mol)
CC#C[C@@H]1C[C@@H]1F: 1.4
CC#C[C@@H]1C[C@H]1F: 0.0